## Calculated geometry (isolated molecules, Å, at the energy minimum)

17
C5H6N2O4
O 1.6359 -1.4604 3.4404
H -2.3463 0.4937 -0.8229
C 1.4320 -0.9088 1.2538
O -1.9487 -1.2705 -2.3867
N 0.9623 -0.8434 2.6262
O -0.0449 -0.2015 2.8993
H 1.3683 -0.4923 -0.7389
C -0.3998 1.6239 -0.8970
C 0.8629 -0.3170 0.2020
N -1.0298 -0.5206 -2.1021
C -1.2918 0.4447 -1.0301
H -0.8556 2.5611 -0.6208
H -0.8281 0.7201 1.0813
H 0.4165 1.6690 -1.6013
O 0.0739 -0.5251 -2.6315
H 2.3229 -1.5082 1.1819
C -0.3298 0.5353 0.1463

Structure: O=[N+]([O-])/C=C\[C@H]1C[C@H]1[N+](=O)[O-]

17
C5H6N2O4
O 2.3113 0.7392 -1.2916
O -2.0255 2.0716 2.0725
H -1.9905 -1.3050 -0.6050
H 0.1684 -1.8660 0.6634
C 1.9405 -1.1995 -0.0790
O -1.7437 2.4815 -0.0425
N -1.7525 1.7423 0.9289
C -1.6854 -0.2698 -0.6050
H 0.1582 0.9295 -0.7087
C -1.4021 0.3343 0.7236
O 3.9939 -0.5199 -0.7483
H -1.5020 -0.2259 1.6373
N 2.8004 -0.2479 -0.7590
H -2.1402 0.3739 -1.3407
C -0.2619 0.0610 -0.2325
C 0.6337 -1.0406 0.1343
H 2.4974 -2.0586 0.2524

Structure: O=[N+]([O-])/C=C\[C@H]1C[C@@H]1[N+](=O)[O-]

32
C13H15NO3
H -0.4406 1.8200 2.2074
H -1.2521 3.1820 0.0849
N 3.5918 -0.3449 1.8240
O 4.4139 -0.8075 1.0465
C -1.4881 2.0253 -1.7770
H -0.8957 1.3850 -2.4126
H -0.0680 -3.8243 -0.0196
H -3.2032 1.8559 -0.4153
C 1.4472 0.8219 2.1090
H -1.1250 -0.7033 -2.0976
C -1.0332 2.2217 -0.3628
C 0.3357 1.4397 1.5569
H 0.6211 -2.5146 -0.9841
C -2.2716 1.3736 -0.6787
C -2.2472 -0.0853 -0.4379
H -0.0627 -1.1468 0.8173
H 1.1157 1.1763 -1.7272
C 2.3176 0.4428 -0.1215
O 0.0888 -2.0846 0.9723
C -1.5320 -2.4505 -0.8142
H 1.5639 0.7042 3.1744
H -1.7023 -3.0841 -1.6873
C 1.1973 1.0696 -0.6552
H -2.7545 -0.4166 0.4636
C 0.1909 1.5701 0.1703
H -1.9359 2.8659 -2.2837
H -2.2811 -2.7002 -0.0617
O 3.6761 -0.3979 3.0416
C 2.4208 0.3282 1.2532
H 3.0996 0.0470 -0.7500
C -1.6378 -1.0057 -1.1897
C -0.1494 -2.7630 -0.2452

Structure: O=[N+]([O-])c1ccc([C@H]2C[C@H]2/C=C/CCO)cc1

32
C13H15NO3
O -3.0278 -0.7655 4.4240
H -2.9897 -1.8235 0.7023
H 3.0695 -1.0303 0.2812
C 1.0793 1.4331 -1.1137
H 0.3331 -1.4290 -1.0457
C -1.1097 0.9873 0.2414
C -1.0966 1.4356 1.5624
H 3.7317 -1.4274 -2.0489
N -3.0946 -1.1969 3.2818
H -0.5880 2.3545 1.8154
O 0.4001 -1.8455 -1.9110
C -1.8041 -0.1900 -0.0624
C 2.5735 -0.4912 -0.5184
C 0.5983 2.7784 -0.6414
H 1.8288 -2.6446 -3.0818
H 1.7713 0.8378 0.8680
C -2.4107 -0.4408 2.2278
H -1.8254 -0.5447 -1.0849
H 2.0026 -3.0424 -1.3695
H 0.8491 3.0446 0.3752
C -0.4079 1.6933 -0.8599
C -2.4567 -0.9125 0.9243
H -1.7438 1.0622 3.5895
C -1.7438 0.7250 2.5651
O -3.6900 -2.2133 2.9551
C 2.7121 -1.0702 -1.8933
C 1.8323 0.5724 -0.1820
H 0.6090 3.6016 -1.3389
H 1.3367 1.3473 -2.1584
C 1.7502 -2.2432 -2.0737
H 2.5006 -0.3262 -2.6602
H -0.9893 1.7640 -1.7694

Structure: O=[N+]([O-])c1ccc([C@H]2C[C@H]2/C=C\CCO)cc1